Conformers, calculated (gas phase, atoms numbered as in the SMILES, hydrogens last, ±0.1 kcal/mol)

C[S@@](=O)[C@@H]1CC[C@@H]([N+](=O)[O-])C1=O

conformer  shape                               relative energy (kcal/mol)
1          C1-S2-C4-C5 -165°; C6-C7-N8-O9 76°  0.00
2          C1-S2-C4-C5 -76°; C6-C7-N8-O9 77°   0.21
3          C1-S2-C4-C5 -66°; C6-C7-N8-O9 46°   0.66
4          C1-S2-C4-C5 -167°; C6-C7-N8-O9 48°  0.84
5          C1-S2-C4-C5 77°; C6-C7-N8-O9 -132°  5.22

C[S@@](=O)[C@@H]1CC[C@H]([N+](=O)[O-])C1=O

conformer  shape                                relative energy (kcal/mol)
1          C1-S2-C4-C5 -167°; C6-C7-N8-O9 128°  0.00
2          C1-S2-C4-C5 -168°; C6-C7-N8-O9 -79°  1.42
3          C1-S2-C4-C5 -81°; C6-C7-N8-O9 -48°   2.08
4          C1-S2-C4-C5 -66°; C6-C7-N8-O9 166°   3.38

C[S@@](=O)[C@H]1CC[C@@H]([N+](=O)[O-])C1=O

conformer  shape                                 relative energy (kcal/mol)
1          C1-S2-C4-C5 -143°; C6-C7-N8-O9 -115°  0.00
2          C1-S2-C4-C5 -64°; C6-C7-N8-O9 53°     0.02
3          C1-S2-C4-C5 179°; C6-C7-N8-O9 -1°     1.77
4          C1-S2-C4-C5 56°; C6-C7-N8-O9 64°      4.20

C[S@@](=O)[C@H]1CC[C@H]([N+](=O)[O-])C1=O

conformer  shape                                relative energy (kcal/mol)
1          C1-S2-C4-C5 -179°; C6-C7-N8-O9 116°  0.00
2          C1-S2-C4-C5 -178°; C6-C7-N8-O9 -43°  0.83
3          C1-S2-C4-C5 -65°; C6-C7-N8-O9 108°   3.50
4          C1-S2-C4-C5 -74°; C6-C7-N8-O9 135°   3.83
5          C1-S2-C4-C5 88°; C6-C7-N8-O9 136°    5.45

C[S@@](=O)[C@@H]1CC[C@H](c2ccc(Cl)cc2)C1=O

conformer  shape                                relative energy (kcal/mol)
1          C1-S2-C4-C5 -165°; C6-C7-C8-C9 117°  0.00
2          C1-S2-C4-C5 -165°; C6-C7-C8-C9 179°  0.54
3          C1-S2-C4-C5 -72°; C6-C7-C8-C9 121°   0.88
4          C1-S2-C4-C5 -167°; C6-C7-C8-C9 178°  1.64

C[S@@](=O)[C@H]1CC[C@@H](c2ccc(Cl)cc2)C1=O

conformer  shape                                 relative energy (kcal/mol)
1          C1-S2-C4-C5 -177°; C6-C7-C8-C9 -124°  0.00
2          C1-S2-C4-C5 177°; C6-C7-C8-C9 -85°    2.71
3          C1-S2-C4-C5 -74°; C6-C7-C8-C9 3°      3.29
4          C1-S2-C4-C5 -177°; C6-C7-C8-C9 -174°  3.48
5          C1-S2-C4-C5 -67°; C6-C7-C8-C9 -1°     3.81